Distorted molecules: calculated positions (Å), relaxed positions (Å), forces (eV/Å, ±0.009) and work on the way back, half of force times distance (eV); atoms in the order of the SMILES, hydrogens last

CC(=O)OC/C=C/C#N

{"atoms": ["C", "C", "O", "O", "C", "C", "C", "C", "N", "H", "H", "H", "H", "H", "H", "H"],
 "positions": [[-0.977, 1.837, 2.084], [-1.255, 1.195, 0.678], [-2.262, 1.492, -0.055], [-0.399, 0.353, 0.186], [-0.536, -0.165, -1.046], [0.65, -1.096, -1.404], [1.571, -1.357, -0.52], [2.717, -2.182, -0.941], [3.489, -2.971, -1.2], [-1.895, 2.481, 2.326], [-1.002, 0.928, 2.73], [-0.077, 2.165, 2.057], [-1.477, -0.771, -1.064], [-0.652, 0.58, -1.842], [0.557, -1.548, -2.336], [1.693, -0.902, 0.371]],
 "relaxed_positions": [[-1.032, 1.742, 2.029], [-1.32, 1.221, 0.655], [-2.268, 1.503, -0.027], [-0.353, 0.366, 0.251], [-0.552, -0.178, -1.051], [0.571, -1.097, -1.377], [1.598, -1.357, -0.564], [2.642, -2.255, -0.948], [3.494, -2.981, -1.247], [-1.816, 2.429, 2.324], [-0.978, 0.911, 2.73], [-0.068, 2.246, 2.037], [-1.504, -0.71, -1.087], [-0.611, 0.629, -1.783], [0.522, -1.57, -2.349], [1.674, -0.899, 0.411]],
 "forces": [[-7.431, -4.383, -1.204], [-4.997, 2.845, -2.448], [2.915, -0.62, 2.894], [2.935, 0.129, 3.125], [-0.855, -2.368, -2.97], [-2.996, 2.157, 1.477], [2.955, -2.047, -2.651], [-3.234, 1.885, 1.347], [2.28, -1.828, -0.812], [1.962, -0.661, -0.406], [0.07, 0.81, 0.015], [5.603, 2.892, 0.248], [0.62, 0.358, -0.246], [0.041, 0.141, 0.331], [0.207, -0.698, -1.459], [-0.074, 1.388, 2.76]],
 "work": [[0.446], [0.228], [0.028], [0.17], [0.03], [0.137], [0.098], [0.048], [0.034], [0.095], [-0.006], [0.14], [0.005], [0.014], [0.014], [0.058]]}

Sum of the work: 1.538 eV. Energy above the relaxed shape: 1.528 eV

C=CCC[C@@H](OC(C)=O)C(=C)C

{"atoms": ["C", "C", "C", "C", "C", "O", "C", "C", "O", "C", "C", "C", "H", "H", "H", "H", "H", "H", "H", "H", "H", "H", "H", "H", "H", "H", "H", "H"],
 "positions": [[1.764, 2.245, -1.994], [2.156, 1.189, -1.253], [1.891, 1.134, 0.275], [1.14, -0.118, 0.616], [-0.226, -0.203, -0.031], [-0.862, -1.491, 0.369], [-0.537, -2.54, -0.263], [-1.184, -3.759, 0.208], [0.224, -2.593, -1.236], [-1.209, 0.914, 0.332], [-1.627, 1.668, -0.489], [-1.437, 1.044, 1.862], [1.984, 2.231, -3.071], [1.135, 3.059, -1.68], [2.663, 0.361, -1.666], [1.328, 2.025, 0.523], [2.821, 1.214, 0.728], [1.034, -0.158, 1.689], [1.752, -1.001, 0.247], [-0.206, -0.28, -1.116], [-0.886, -3.944, 1.203], [-2.316, -3.564, 0.18], [-1.012, -4.674, -0.337], [-1.432, 1.555, -1.596], [-2.336, 2.513, -0.23], [-0.623, 1.264, 2.498], [-1.92, 0.048, 2.276], [-2.212, 1.74, 2.005]],
 "relaxed_positions": [[1.76, 2.22, -2.051], [2.159, 1.232, -1.253], [1.88, 1.161, 0.217], [1.149, -0.124, 0.611], [-0.233, -0.225, -0.019], [-0.847, -1.468, 0.408], [-0.52, -2.563, -0.3], [-1.232, -3.771, 0.234], [0.241, -2.56, -1.233], [-1.171, 0.876, 0.391], [-1.668, 1.701, -0.533], [-1.491, 1.007, 1.849], [1.99, 2.219, -3.106], [1.19, 3.055, -1.664], [2.716, 0.402, -1.676], [1.301, 2.034, 0.52], [2.825, 1.195, 0.765], [1.051, -0.183, 1.695], [1.728, -0.99, 0.286], [-0.142, -0.248, -1.104], [-0.943, -3.935, 1.27], [-2.307, -3.603, 0.212], [-0.974, -4.636, -0.367], [-1.418, 1.585, -1.578], [-2.33, 2.512, -0.262], [-0.598, 1.246, 2.429], [-1.888, 0.07, 2.24], [-2.223, 1.793, 2.014]],
 "forces": [[0.455, -1.342, -1.093], [-1.213, 2.11, 1.523], [-1.286, 0.451, -3.054], [0.689, -1.183, -0.362], [-1.123, -0.511, -0.545], [-0.546, 3.041, 1.962], [2.37, -2.286, -3.963], [-3.055, -0.376, 0.162], [-0.491, 0.636, 1.018], [5.738, -8.083, 9.938], [-5.425, 8.409, -9.287], [-2.111, -3.093, -0.954], [-0.075, 0.073, 0.472], [0.114, 0.107, 0.541], [0.586, -0.685, -0.564], [-0.2, 0.191, 0.201], [1.671, -0.191, 1.22], [-0.117, -0.407, 0.39], [-0.802, 0.831, 0.618], [0.528, 0.202, -0.03], [0.023, -0.126, 1.356], [1.524, -0.379, 0.356], [0.411, 0.283, -0.58], [-0.155, 0.126, 1.388], [1.001, -0.981, -0.326], [1.137, 0.296, 0.197], [1.155, 1.685, -0.895], [-0.805, 1.202, 0.311]],
 "work": [[0.047], [0.044], [0.102], [0.008], [0.006], [0.069], [0.12], [0.078], [0.008], [0.556], [0.454], [0.12], [-0.009], [0.007], [0.004], [0.003], [0.028], [0.005], [0.026], [0.02], [0.044], [0.02], [0.022], [0.013], [0.009], [0.005], [0.053], [0.038]]}

Sum of the work: 1.900 eV. Energy above the relaxed shape: 1.800 eV

C=C(C)/C=C/OCOC(F)(F)F

{"atoms": ["C", "C", "C", "C", "C", "O", "C", "O", "C", "F", "F", "F", "H", "H", "H", "H", "H", "H", "H", "H", "H"],
 "positions": [[-1.346, 2.184, 1.635], [-1.513, 1.325, 0.62], [-2.868, 1.069, 0.029], [-0.358, 0.618, 0.072], [-0.359, -0.225, -0.894], [0.57, -0.937, -1.54], [1.862, -0.563, -1.209], [2.244, -0.946, 0.111], [2.514, -2.25, 0.31], [3.412, -2.721, -0.562], [3.011, -2.377, 1.527], [1.436, -3.022, 0.214], [-2.183, 2.719, 2.059], [-0.368, 2.366, 2.059], [-2.887, 1.323, -1.032], [-3.143, 0.017, 0.118], [-3.623, 1.664, 0.536], [0.595, 0.813, 0.542], [-1.391, -0.516, -1.404], [1.973, 0.519, -1.21], [2.516, -1.036, -1.934]],
 "relaxed_positions": [[-1.346, 2.184, 1.635], [-1.513, 1.325, 0.62], [-2.868, 1.069, 0.029], [-0.358, 0.618, 0.072], [-0.454, -0.252, -0.941], [0.57, -0.937, -1.54], [1.862, -0.563, -1.209], [2.244, -0.946, 0.111], [2.514, -2.25, 0.31], [3.412, -2.721, -0.562], [3.011, -2.377, 1.527], [1.436, -3.022, 0.214], [-2.183, 2.719, 2.059], [-0.368, 2.366, 2.059], [-2.887, 1.323, -1.032], [-3.143, 0.017, 0.118], [-3.623, 1.664, 0.536], [0.595, 0.813, 0.542], [-1.391, -0.516, -1.404], [1.973, 0.519, -1.21], [2.516, -1.036, -1.934]],
 "forces": [[0.031, -0.03, -0.03], [-0.166, -0.039, -0.08], [0.01, -0.023, -0.023], [1.301, 1.992, 2.517], [-5.289, -2.726, -3.913], [1.284, 0.084, 0.258], [0.628, -0.25, -0.179], [-0.034, 0.022, -0.042], [0.019, -0.025, 0.024], [-0.012, 0.01, 0.003], [-0.003, -0.001, -0.012], [0.003, 0.002, -0.011], [-0.002, -0.01, -0.011], [0.006, -0.003, 0.003], [0.001, -0.012, 0.007], [0.008, 0.01, -0.01], [0.003, 0.01, 0.014], [0.039, 0.257, 0.293], [2.148, 0.718, 1.183], [-0.014, -0.011, -0.006], [0.037, 0.021, 0.011]],
 "work": [[0.0], [0.0], [0.0], [0.0], [0.38], [0.0], [0.0], [0.0], [0.0], [0.0], [0.0], [0.0], [0.0], [0.0], [0.0], [0.0], [0.0], [0.0], [0.0], [0.0], [0.0]]}

Sum of the work: 0.380 eV. Energy above the relaxed shape: 0.394 eV

C#C[SiH2]OCC(N)=O

{"atoms": ["C", "C", "Si", "O", "C", "C", "N", "O", "H", "H", "H", "H", "H", "H", "H"],
 "positions": [[0.25, -2.831, -1.999], [0.491, -2.326, -0.969], [0.823, -1.58, 0.643], [0.478, 0.029, 0.583], [-0.793, 0.506, 0.231], [-0.824, 2.045, 0.153], [0.317, 2.654, 0.459], [-1.838, 2.59, -0.121], [0.037, -3.283, -3.013], [-0.095, -2.238, 1.665], [2.212, -1.735, 1.036], [-1.582, 0.225, 0.937], [-1.079, 0.142, -0.782], [0.391, 3.634, 0.47], [1.18, 2.115, 0.695]],
 "relaxed_positions": [[0.249, -2.831, -2.037], [0.48, -2.339, -0.953], [0.795, -1.576, 0.671], [0.482, 0.03, 0.604], [-0.792, 0.52, 0.215], [-0.818, 2.036, 0.17], [0.351, 2.643, 0.461], [-1.845, 2.616, -0.12], [0.049, -3.264, -2.987], [-0.079, -2.233, 1.657], [2.209, -1.701, 1.035], [-1.566, 0.204, 0.918], [-1.061, 0.16, -0.779], [0.39, 3.644, 0.446], [1.155, 2.092, 0.698]],
 "forces": [[-1.292, -2.709, -5.97], [0.903, 1.688, 3.671], [-1.045, 0.038, 0.826], [0.498, -0.421, 0.294], [-0.389, 0.524, -0.997], [1.337, -2.161, 0.718], [2.73, -1.239, 0.675], [-2.412, 1.361, -0.767], [0.397, 0.85, 2.023], [0.516, 0.304, -0.567], [0.277, 0.073, -0.001], [0.21, -0.113, 0.009], [0.065, 0.164, 0.601], [-0.212, 1.018, -0.096], [-1.584, 0.623, -0.422]],
 "work": [[0.114], [0.013], [0.026], [0.004], [0.011], [0.02], [0.054], [0.026], [0.037], [0.007], [0.001], [0.003], [0.003], [0.006], [0.012]]}

Sum of the work: 0.337 eV. Energy above the relaxed shape: 0.344 eV

CC(=O)N[C@@H]1C=CCC[C@H]1O

{"atoms": ["C", "C", "O", "N", "C", "C", "C", "C", "C", "C", "O", "H", "H", "H", "H", "H", "H", "H", "H", "H", "H", "H", "H", "H"],
 "positions": [[-3.626, 0.437, -0.762], [-2.415, -0.219, -0.154], [-2.466, -1.351, 0.314], [-1.28, 0.514, -0.142], [-0.047, 0.084, 0.515], [0.782, 1.313, 0.772], [2.093, 1.388, 0.538], [2.901, 0.23, 0.036], [2.142, -1.078, 0.211], [0.719, -0.959, -0.299], [0.125, -2.235, -0.226], [-4.073, -0.251, -1.474], [-3.352, 1.568, -1.354], [-4.351, 0.617, 0.031], [-1.287, 1.418, -0.582], [-0.34, -0.383, 1.461], [0.253, 2.175, 1.163], [2.605, 2.322, 0.729], [3.149, 0.391, -1.017], [3.854, 0.193, 0.567], [2.63, -1.895, -0.318], [2.103, -1.352, 1.268], [0.742, -0.608, -1.341], [-0.819, -2.127, -0.037]],
 "relaxed_positions": [[-3.626, 0.437, -0.762], [-2.415, -0.219, -0.154], [-2.466, -1.351, 0.314], [-1.28, 0.514, -0.142], [-0.047, 0.084, 0.515], [0.782, 1.313, 0.772], [2.093, 1.388, 0.538], [2.901, 0.23, 0.036], [2.142, -1.078, 0.211], [0.719, -0.959, -0.299], [0.125, -2.235, -0.226], [-4.073, -0.251, -1.474], [-3.397, 1.38, -1.255], [-4.351, 0.617, 0.031], [-1.287, 1.418, -0.582], [-0.34, -0.383, 1.461], [0.253, 2.175, 1.163], [2.605, 2.322, 0.729], [3.149, 0.391, -1.017], [3.854, 0.193, 0.567], [2.63, -1.895, -0.318], [2.103, -1.352, 1.268], [0.742, -0.608, -1.341], [-0.819, -2.127, -0.037]],
 "forces": [[0.713, 2.96, -1.533], [0.243, 0.234, -0.076], [-0.118, 0.004, -0.022], [-0.002, 0.017, -0.004], [0.003, -0.015, 0.016], [-0.023, 0.016, 0.003], [0.005, -0.008, -0.002], [0.006, -0.002, 0.015], [-0.007, -0.014, -0.006], [0.023, -0.006, 0.013], [0.002, -0.004, -0.005], [0.032, 0.146, -0.123], [-0.88, -3.467, 1.807], [0.029, 0.178, -0.073], [-0.025, -0.044, 0.01], [0.007, 0.001, 0.002], [-0.002, -0.008, -0.001], [0.005, 0.011, 0.005], [0.003, 0.004, -0.015], [-0.007, -0.002, -0.004], [0.001, 0.003, 0.006], [0.004, 0.004, -0.007], [-0.006, 0.001, -0.006], [-0.006, -0.008, 0.0]],
 "work": [[0.0], [0.0], [0.0], [0.0], [0.0], [0.0], [0.0], [0.0], [0.0], [0.0], [0.0], [0.0], [0.435], [0.0], [0.0], [0.0], [0.0], [0.0], [0.0], [0.0], [0.0], [0.0], [0.0], [0.0]]}

Sum of the work: 0.435 eV. Energy above the relaxed shape: 0.537 eV